Bond lengths and angles (computed, gas phase, atoms numbered as in the SMILES, hydrogens last)

**COC/C=C/C=C\C=C/Cl**

bond: length (Å)
C1-O2: 1.409
O2-C3: 1.405
C3-C4: 1.490
C4=C5: 1.339
C5-C6: 1.449
C6=C7: 1.351
C7-C8: 1.446
C8=C9: 1.339
C9-Cl10: 1.726

angle: value (degrees)
C1-O2-C3: 111.4
O2-C3-C4: 110.6
C3-C4-C5: 124.5
C4-C5-C6: 122.3
C5-C6-C7: 126.4
C6-C7-C8: 125.1
C7-C8-C9: 125.6
C8-C9-Cl10: 123.7

**COC/C=C/C=C/C=C\OC(C)=O**

bond: length (Å)
C1-O2: 1.411
O2-C3: 1.417
C3-C4: 1.495
C4=C5: 1.341
C5-C6: 1.447
C6=C7: 1.347
C7-C8: 1.445
C8=C9: 1.337
C9-O10: 1.379
O10-C11: 1.364
C11-C12: 1.496
C11=O13: 1.199

angle: value (degrees)
C1-O2-C3: 112.2
O2-C3-C4: 112.6
C3-C4-C5: 124.0
C4-C5-C6: 123.9
C5-C6-C7: 123.6
C6-C7-C8: 123.1
C7-C8-C9: 125.1
C8-C9-O10: 119.8
C9-O10-C11: 116.9
O10-C11-C12: 110.1
O10-C11-O13: 123.6
C12-C11-O13: 126.2

**COC/C=C/C=C\C=C/OC(C)=O**

bond: length (Å)
C1-O2: 1.408
O2-C3: 1.405
C3-C4: 1.490
C4=C5: 1.339
C5-C6: 1.449
C6=C7: 1.350
C7-C8: 1.448
C8=C9: 1.337
C9-O10: 1.380
O10-C11: 1.362
C11-C12: 1.497
C11=O13: 1.199

angle: value (degrees)
C1-O2-C3: 111.3
O2-C3-C4: 110.7
C3-C4-C5: 124.7
C4-C5-C6: 122.3
C5-C6-C7: 126.3
C6-C7-C8: 125.5
C7-C8-C9: 124.3
C8-C9-O10: 119.8
C9-O10-C11: 117.1
O10-C11-C12: 110.0
O10-C11-O13: 123.8
C12-C11-O13: 126.3